A distorted molecule: calculated positions (Å) and forces (eV/Å, ±0.009); atoms in the order of the SMILES, hydrogens last

## COCC(N)=S

Energy above the relaxed shape: 0.176 eV

13
positions, forces
C 1.105 -1.752 -0.289 -0.233 0.988 0.203
O 0.607 -0.509 0.256 0.752 -0.520 -0.115
C -0.421 0.040 -0.515 -1.126 -0.942 0.988
C -0.966 1.290 0.085 1.865 1.278 1.879
N -0.274 1.708 1.211 -1.732 -0.191 -1.831
S -2.156 2.155 -0.610 -0.467 0.075 -0.172
H 1.890 -2.074 0.405 -0.125 0.069 -0.506
H 0.302 -2.482 -0.300 -0.120 -0.209 -0.017
H 1.458 -1.596 -1.328 0.077 -0.133 0.609
H -1.278 -0.644 -0.526 0.026 -0.175 -0.253
H -0.140 0.232 -1.516 0.469 0.222 -1.154
H 0.447 1.130 1.571 0.463 -0.304 0.316
H -0.591 2.554 1.654 0.149 -0.158 0.053